A distorted molecule, calculated positions (Å) and forces (kJ/mol/Å, ±0.9). Atoms in the order of the SMILES, hydrogens last

**C[Si](C)(C)[C@@H]1C[C@@H]1/C=C/CO**

Energy above the relaxed shape: 35.8 kJ/mol

atom  x (Å)   y (Å)   z (Å)   Fx (kJ/mol/Å)  Fy (kJ/mol/Å)  Fz (kJ/mol/Å)
C1    -1.986  0.599   1.119   -161.2         16.5           67.4
Si2   -1.442  -0.978  0.373   91.2           -69.3          -73.9
C3    -0.210  -1.856  1.472   41.7           5.8            41.9
C4    -2.866  -2.105  0.078   -66.3          -59.0          179.1
C5    -0.710  -0.650  -1.324  153.0          -57.8          60.7
C6    0.623   -1.279  -1.839  -49.3          126.3          211.9
C7    0.518   0.232   -1.568  -105.8         -21.7          -278.7
C8    1.228   0.868   -0.490  69.0           37.1           47.5
C9    1.734   2.106   -0.516  -84.2          -16.8          -104.5
C10   2.484   2.723   0.578   52.7           -40.3          74.8
O11   3.803   3.044   0.203   -19.0          198.6          54.6
H12   -2.795  1.061   0.506   64.6           -17.1          31.0
H13   -2.444  0.421   2.124   39.0           13.4           -63.3
H14   -1.169  1.284   1.234   33.3           45.4           1.4
H15   0.226   -2.773  1.064   -10.2          20.7           -22.0
H16   0.619   -1.215  1.805   -14.2          -9.5           -21.7
H17   -0.694  -2.163  2.395   -26.0          -2.7           18.5
H18   -2.606  -3.082  -0.296  28.3           -22.0          -34.8
H19   -3.605  -1.669  -0.554  -54.5          31.1           -58.5
H20   -3.384  -2.325  1.056   39.3           30.6           -74.9
H21   -1.458  -0.625  -2.081  -40.6          27.2           -63.3
H22   0.668   -1.663  -2.816  -2.1           -6.9           -107.2
H23   1.255   -1.810  -1.129  -31.4          0.3            -3.5
H24   0.443   0.859   -2.504  12.4           -66.1          109.4
H25   1.397   0.270   0.383   6.7            -24.9          48.6
H26   1.566   2.710   -1.415  15.6           -11.8          28.6
H27   2.043   3.650   0.900   -19.9          42.3           4.3
H28   2.523   2.068   1.454   -24.1          -12.7          -0.8
H29   4.221   2.315   -0.185  61.9           -156.5         -72.8